**Computed bond dissociation enthalpies (isolated molecules, 298.15 K, machine-learned potential, ±0.6 kcal/mol)**

**O=C(COc1ccccc1)N=CC1CO1**

bond	radicals formed	bond dissociation enthalpy (kcal/mol)
C-O	[CH2]C(=O)N=CC1CO1 + [O]c1ccccc1	60.4
C-C	O=[C]N=CC1CO1 + [CH2]Oc1ccccc1	69.2
C-N	O=[C]COc1ccccc1 + [N]=CC1CO1	79.5
C-H	O=C([CH]Oc1ccccc1)N=CC1CO1 + [H]	87.9
C-H	O=C(COc1ccccc1)N=C[C]1CO1 + [H]	94.7
C-H	O=C(COc1ccccc1)N=[C]C1CO1 + [H]	100.1
C-C	[CH]=NC(=O)COc1ccccc1 + [CH]1CO1	100.2
C-O	[O]CC(=O)N=CC1CO1 + [c]1ccccc1	103.0
C-H	O=C(COc1ccccc1)N=CC1[CH]O1 + [H]	104.0
C-H	O=C(COc1c[c]ccc1)N=CC1CO1 + [H]	112.7
C-H	O=C(COc1cc[c]cc1)N=CC1CO1 + [H]	113.9
C-H	O=C(COc1[c]cccc1)N=CC1CO1 + [H]	113.9

**COC(=O)C1CCC2CCCCCC2C1**

bond	radicals formed	bond dissociation enthalpy (kcal/mol)
C-O	[CH3] + [O]C(=O)C1CCC2CCCCCC2C1	87.2
C-H	COC(=O)[C]1CCC2CCCCCC2C1 + [H]	91.3
C-C	CO[C]=O + [CH]1CCC2CCCCCC2C1	92.9
C-H	COC(=O)C1CCC2CCCCC[C]2C1 + [H]	95.0
C-H	COC(=O)C1CC[C]2CCCCCC2C1 + [H]	95.2
C-H	COC(=O)C1CCC2C[CH]CCCC2C1 + [H]	95.6
C-H	COC(=O)C1CCC2CC[CH]CCC2C1 + [H]	96.0
C-H	COC(=O)C1CCC2[CH]CCCCC2C1 + [H]	96.1
C-H	COC(=O)C1CCC2CCCC[CH]C2C1 + [H]	96.2
C-H	COC(=O)C1CCC2CCC[CH]CC2C1 + [H]	98.6
C-H	COC(=O)C1C[CH]C2CCCCCC2C1 + [H]	100.0
C-H	COC(=O)C1[CH]C2CCCCCC2CC1 + [H]	100.3
C-H	[CH2]OC(=O)C1CCC2CCCCCC2C1 + [H]	100.4
C-O	C[O] + O=[C]C1CCC2CCCCCC2C1	100.5
C-H	COC(=O)C1[CH]CC2CCCCCC2C1 + [H]	100.9

**O=C(C=CCO)c1ccccc1**

bond	radicals formed	bond dissociation enthalpy (kcal/mol)
C-H	O=C(C=C[CH]O)c1ccccc1 + [H]	66.8
C-O	[CH2]C=CC(=O)c1ccccc1 + [OH]	76.1
C-C	O=[C]c1ccccc1 + [CH]=CCO	96.3
C-C	O=[C]C=CCO + [c]1ccccc1	97.1
C-C	[CH]=CC(=O)c1ccccc1 + [CH2]O	98.9
O-H	[O]CC=CC(=O)c1ccccc1 + [H]	105.4
C-H	O=C([C]=CCO)c1ccccc1 + [H]	106.1
C-H	O=C(C=[C]CO)c1ccccc1 + [H]	106.5
C-H	O=C(C=CCO)c1[c]cccc1 + [H]	111.6
C-H	O=C(C=CCO)c1cc[c]cc1 + [H]	113.0
C-H	O=C(C=CCO)c1c[c]ccc1 + [H]	113.1

**COCNc1cccc(Cc2ccccc2)c1**

bond	radicals formed	bond dissociation enthalpy (kcal/mol)
C-N	[CH2]OC + [NH]c1cccc(Cc2ccccc2)c1	73.9
C-O	C[O] + [CH2]Nc1cccc(Cc2ccccc2)c1	80.9
C-H	COCNc1cccc([CH]c2ccccc2)c1 + [H]	84.0
C-O	[CH3] + [O]CNc1cccc(Cc2ccccc2)c1	84.6
N-H	COC[N]c1cccc(Cc2ccccc2)c1 + [H]	90.0
C-C	COCNc1c[c]ccc1 + [CH2]c1ccccc1	90.6
C-C	[CH2]c1cccc(NCOC)c1 + [c]1ccccc1	90.7
C-H	CO[CH]Nc1cccc(Cc2ccccc2)c1 + [H]	93.3
C-H	[CH2]OCNc1cccc(Cc2ccccc2)c1 + [H]	96.6
C-N	COC[NH] + [c]1cccc(Cc2ccccc2)c1	101.8
C-H	COCNc1[c]c(Cc2ccccc2)ccc1 + [H]	111.5
C-H	COCNc1c[c]cc(Cc2ccccc2)c1 + [H]	112.3
C-H	COCNc1cccc(Cc2c[c]ccc2)c1 + [H]	112.4
C-H	COCNc1cccc(Cc2[c]cccc2)c1 + [H]	112.5
C-H	COCNc1cccc(Cc2cc[c]cc2)c1 + [H]	112.8
C-H	COCNc1[c]ccc(Cc2ccccc2)c1 + [H]	113.4
C-H	COCNc1cc[c]c(Cc2ccccc2)c1 + [H]	113.7

**CN(C)C1CCC(F)CC1c1ccccc1**

bond	radicals formed	bond dissociation enthalpy (kcal/mol)
C-N	[CH3] + C[N]C1CCC(F)CC1c1ccccc1	75.9
C-N	C[N]C + FC1CC[CH]C(c2ccccc2)C1	77.2
C-H	CN(C)C1CCC(F)C[C]1c1ccccc1 + [H]	87.1
C-H	[CH2]N(C)C1CCC(F)CC1c1ccccc1 + [H]	91.0
C-H	CN(C)[C]1CCC(F)CC1c1ccccc1 + [H]	92.8
C-H	CN(C)C1CC[C](F)CC1c1ccccc1 + [H]	98.7
C-H	CN(C)C1[CH]CC(F)CC1c1ccccc1 + [H]	99.2
C-H	CN(C)C1C[CH]C(F)CC1c1ccccc1 + [H]	99.9
C-H	CN(C)C1CCC(F)[CH]C1c1ccccc1 + [H]	100.0
C-C	CN(C)C1[CH]CC(F)CC1 + [c]1ccccc1	101.3
C-H	CN(C)C1CCC(F)CC1c1[c]cccc1 + [H]	112.0
C-H	CN(C)C1CCC(F)CC1c1c[c]ccc1 + [H]	112.4
C-H	CN(C)C1CCC(F)CC1c1cc[c]cc1 + [H]	113.3
C-F	CN(C)C1CC[CH]CC1c1ccccc1 + [F]	115.4

**NC(Cc1cccs1)c1ccco1**

bond	radicals formed	bond dissociation enthalpy (kcal/mol)
C-C	N[CH]c1ccco1 + [CH2]c1cccs1	56.4
C-N	[NH2] + [CH](Cc1cccs1)c1ccco1	73.2
C-H	N[C](Cc1cccs1)c1ccco1 + [H]	79.9
C-H	NC([CH]c1cccs1)c1ccco1 + [H]	87.2
N-H	[NH]C(Cc1cccs1)c1ccco1 + [H]	102.1
C-C	N[CH]Cc1cccs1 + [c]1ccco1	104.9
C-C	[CH2]C(N)c1ccco1 + [c]1cccs1	110.0
C-H	NC(Cc1c[c]cs1)c1ccco1 + [H]	115.3
C-H	NC(Cc1[c]ccs1)c1ccco1 + [H]	115.6
C-H	NC(Cc1cc[c]s1)c1ccco1 + [H]	117.6
C-H	NC(Cc1cccs1)c1c[c]co1 + [H]	119.7
C-H	NC(Cc1cccs1)c1cc[c]o1 + [H]	119.7
C-H	NC(Cc1cccs1)c1[c]cco1 + [H]	119.9

**Fc1ccc2cc(F)oc2c1**

bond	radicals formed	bond dissociation enthalpy (kcal/mol)
C-H	Fc1c[c]c2cc(F)oc2c1 + [H]	114.0
C-H	Fc1[c]cc2cc(F)oc2c1 + [H]	115.7
C-H	Fc1[c]c2oc(F)cc2cc1 + [H]	118.0
C-H	Fc1ccc2[c]c(F)oc2c1 + [H]	122.2
C-F	[F] + Fc1cc2cc[c]cc2o1	125.9
C-F	Fc1ccc2c[c]oc2c1 + [F]	131.3

**OCC(CC(F)F)C1CC1**

bond	radicals formed	bond dissociation enthalpy (kcal/mol)
C-C	[CH2]O + FC(F)C[CH]C1CC1	83.8
C-C	OC[CH]C1CC1 + [CH2]C(F)F	89.4
C-O	[OH] + [CH2]C(CC(F)F)C1CC1	94.4
C-C	[CH2]C(CO)C1CC1 + F[CH]F	95.7
C-H	O[CH]C(CC(F)F)C1CC1 + [H]	95.9
C-H	OC[C](CC(F)F)C1CC1 + [H]	96.2
C-C	OC[CH]CC(F)F + [CH]1CC1	98.3
C-H	OCC(C[C](F)F)C1CC1 + [H]	101.2
C-H	OCC([CH]C(F)F)C1CC1 + [H]	101.7
O-H	[O]CC(CC(F)F)C1CC1 + [H]	104.7
C-H	OCC(CC(F)F)[C]1CC1 + [H]	106.6
C-H	OCC(CC(F)F)C1[CH]C1 + [H]	108.8
C-F	OCC(C[CH]F)C1CC1 + [F]	121.6